Electron affinities of radicals (calculated, gas phase, 298.15 K, machine-learned potential, ±0.6 kcal/mol):

radical	anion	electron affinity (kcal/mol)
C[Si](C)(C)C1([N+](=O)[O-])S[N]C(N)C1F	C[Si](C)(C)C1([N+](=O)[O-])S[N-]C(N)C1F	42.6
C[Si](C)(C)C1([N+](=O)[O-])SNC([NH])C1F	C[Si](C)(C)C1([N+](=O)[O-])SNC([NH-])C1F	46.5
C[Si](C)(C)C1([S])OC1O	C[Si](C)(C)C1([S-])OC1O	67.9